# Calculated conformers (gas phase, atoms numbered as in the SMILES, hydrogens last, machine-learned potential, ±0.4 kJ/mol)

## C=CCC/N=C/C1CCC1

conformer: shape | energy above the lowest (kJ/mol)
1: C1-C2-C3-C4 110°; C2-C3-C4-N5 -71°; C3-C4-N5-C6 108°; N5-C6-C7-C8 -131° | 0.00
2: C1-C2-C3-C4 116°; C2-C3-C4-N5 174°; C3-C4-N5-C6 120°; N5-C6-C7-C8 -3° | 1.17
3: C1-C2-C3-C4 113°; C2-C3-C4-N5 -70°; C3-C4-N5-C6 110°; N5-C6-C7-C8 48° | 3.80
4: C1-C2-C3-C4 -119°; C2-C3-C4-N5 -175°; C3-C4-N5-C6 -123°; N5-C6-C7-C8 -134° | 4.75

## C=CCC/N=C\C1CCC1

1: C1-C2-C3-C4 -120°; C2-C3-C4-N5 -64°; C3-C4-N5-C6 147°; N5-C6-C7-C8 66° | 0.00
2: C1-C2-C3-C4 113°; C2-C3-C4-N5 -69°; C3-C4-N5-C6 124°; N5-C6-C7-C8 -80° | 0.33
3: C1-C2-C3-C4 121°; C2-C3-C4-N5 63°; C3-C4-N5-C6 -171°; N5-C6-C7-C8 85° | 0.99
4: C1-C2-C3-C4 115°; C2-C3-C4-N5 173°; C3-C4-N5-C6 103°; N5-C6-C7-C8 88° | 1.04

## C[C@@H]1CCN[C@@H]2[C@H](CCO[C@H]2[Si](C)(C)C)C1

1: O10-C11-Si12-C13 -31°; N5 on C6 equatorial; C16 on C7 equatorial; Si12 on C11 equatorial | 0.00
2: O10-C11-Si12-C13 66°; N5 on C6 equatorial; C16 on C7 equatorial; Si12 on C11 equatorial | 4.77
3: O10-C11-Si12-C13 -157°; N5 on C6 equatorial; C16 on C7 equatorial; Si12 on C11 equatorial | 10.61
4: O10-C11-Si12-C13 80° | 26.52

## C[C@@H]1CCN[C@H]2[C@@H](CCO[C@H]2[Si](C)(C)C)C1

1: O10-C11-Si12-C13 -32°; N5 on C6 equatorial; C16 on C7 equatorial; Si12 on C11 axial | 0.00
2: O10-C11-Si12-C13 72° | 7.05
3: O10-C11-Si12-C13 -40° | 9.60
4: O10-C11-Si12-C13 176° | 18.68
5: O10-C11-Si12-C13 -47° | 26.02